# Bond dissociation enthalpy by substituent (calculated, isolated molecules, 298.15 K, machine-learned potential, ±2 kJ/mol)

substituent: molecule | product | bond dissociation enthalpy (kJ/mol)
trimethylsilyl: CSc1ccc([Si](C)(C)C)o1 | CSc1[c]cc([Si](C)(C)C)o1 + [H] | 501.5
benzyl: CSc1ccc(Cc2ccccc2)o1 | CSc1[c]cc(Cc2ccccc2)o1 + [H] | 501.9
acetoxy: CSc1ccc(OC(C)=O)o1 | CSc1[c]cc(OC(C)=O)o1 + [H] | 502.0
4-aminophenyl: CSc1ccc(-c2ccc(N)cc2)o1 | CSc1[c]cc(-c2ccc(N)cc2)o1 + [H] | 502.1
mercapto: CSc1ccc(S)o1 | CSc1[c]cc(S)o1 + [H] | 502.4
oxiranyl: CSc1ccc(C2CO2)o1 | CSc1[c]cc(C2CO2)o1 + [H] | 502.6
phenyl: CSc1ccc(-c2ccccc2)o1 | CSc1[c]cc(-c2ccccc2)o1 + [H] | 502.7
fluoro: CSc1ccc(F)o1 | CSc1[c]cc(F)o1 + [H] | 502.8
vinyl: C=Cc1ccc(SC)o1 | C=Cc1c[c]c(SC)o1 + [H] | 502.9
acetyl: CSc1ccc(C(C)=O)o1 | CSc1[c]cc(C(C)=O)o1 + [H] | 503.2
carbamoyl: CSc1ccc(C(N)=O)o1 | CSc1[c]cc(C(N)=O)o1 + [H] | 503.7
methoxycarbonyl: COC(=O)c1ccc(SC)o1 | COC(=O)c1c[c]c(SC)o1 + [H] | 504.5